# Calculated reaction energies (gas phase, 298.15 K, ±3 kJ/mol)

| reaction | type | ΔH (kJ/mol) | Gibbs energy of reaction (kJ/mol) | log10 K |
| --- | --- | --- | --- | --- |
| O=C1OC(Cl)CC1S + Br = O=C1OC(Br)CC1S + Cl | reverse of the exchange of bromine for chlorine | -4.8 | -4.8 | 0.8 |
| O=C1OC(Br)C(Cl)C1S + Cl = O=C1OC(Br)CC1S + ClCl | reverse of the chlorination of a saturated carbon | 110.1 | 106.4 | -18.6 |
| O=C1OC(Cl)(Br)CC1[N+](=O)[O-] + Cl = O=C1OC(Br)CC1[N+](=O)[O-] + ClCl | reverse of the chlorination of a saturated carbon | 102.1 | 98.7 | -17.3 |
| NC1CC([N+](=O)[O-])C(=O)O1 + Br = O=C1OC(Br)CC1[N+](=O)[O-] + N | reverse of the exchange of bromine for amino | 22.7 | 18.7 | -3.3 |
| NC1CC(c2ccccc2)C(=O)O1 + Br = O=C1OC(Br)CC1c1ccccc1 + N | reverse of the exchange of bromine for amino | 11.4 | 9.2 | -1.6 |
| O=C1OC(Cl)CC1c1ccccc1 + Br = O=C1OC(Br)CC1c1ccccc1 + Cl | reverse of the exchange of bromine for chlorine | -5.2 | -4.6 | 0.8 |